Distorted molecules, calculated positions (Å) and forces (eV/Å, ±0.009). Atoms in the order of the SMILES, hydrogens last

O=C(CC1CC1)NCc1ccc([N+](=O)[O-])cc1:

Energy above the relaxed shape: 8.690 eV

atom	x (Å)	y (Å)	z (Å)	Fx (eV/Å)	Fy (eV/Å)	Fz (eV/Å)
O1	1.302	1.433	-2.240	-5.673	0.324	4.953
C2	0.283	1.625	-1.350	2.250	-1.207	-2.745
C3	0.022	3.064	-0.753	-0.256	-6.230	3.839
C4	-0.925	2.828	0.518	0.949	4.132	-3.670
C5	-1.595	4.115	0.983	-1.088	-0.891	-5.068
C6	-2.372	2.770	0.452	-2.967	1.578	-0.561
N7	-0.764	0.619	-1.028	14.837	-0.623	-11.665
C8	-0.497	-0.678	-1.757	-4.061	2.269	5.586
C9	0.154	-1.546	-0.878	4.593	-5.723	6.362
C10	1.565	-1.424	-0.370	-4.445	4.847	-4.956
C11	2.230	-2.213	0.402	5.416	-4.428	8.018
C12	1.701	-3.391	1.116	-7.915	6.644	-9.748
N13	2.294	-4.201	1.894	-1.871	-7.819	4.239
O14	3.373	-4.034	2.298	5.099	1.735	1.231
O15	1.650	-5.270	2.288	0.189	1.824	-1.104
C16	0.229	-3.617	0.501	5.908	-4.964	7.177
C17	-0.382	-2.742	-0.199	-4.502	4.001	-6.182
H18	0.950	3.523	-0.563	0.691	0.817	0.176
H19	-0.536	3.345	-1.509	-2.551	2.812	-3.571
H20	-0.434	2.379	1.248	1.922	-2.309	3.148
H21	-1.708	4.162	1.981	-0.238	0.979	3.113
H22	-1.644	5.048	0.249	0.154	-2.239	2.009
H23	-3.109	2.238	1.190	1.998	0.907	-1.344
H24	-2.878	2.981	-0.558	0.934	-0.601	1.574
H25	-1.400	0.750	-0.498	-10.088	2.156	8.537
H26	-1.398	-1.027	-2.091	-2.243	-1.128	-0.871
H27	0.115	-0.554	-2.468	4.207	1.905	-5.723
H28	2.048	-0.495	-0.679	0.122	-0.291	-0.112
H29	3.322	-1.922	0.970	-2.856	-0.448	-2.346
H30	-0.244	-4.539	0.968	0.426	1.311	-1.052
H31	-1.400	-3.082	-0.586	1.058	0.659	0.756

Bond to hydrogen, length, relaxed length, force on H away from its neighbour:
C3–H18 1.053 1.089 0.997
C3–H19 0.981 1.093 5.010
C4–H20 0.988 1.083 4.332
C5–H21 1.005 1.078 3.162
C5–H22 1.188 1.080 -3.006
C6–H23 1.171 1.080 -2.517
C6–H24 1.149 1.080 -1.905
N7–H25 0.838 1.005 13.390
C8–H26 1.022 1.090 2.646
C8–H27 0.946 1.088 7.271
C10–H28 1.092 1.082 -0.162
C11–H29 1.265 1.079 -3.622
C16–H30 1.137 1.079 -1.673
C17–H31 1.141 1.081 -1.397

C=CO[C@@H](/C=C/O)c1ccc(C(F)(F)F)cc1:

Energy above the relaxed shape: 6.447 eV

atom	x (Å)	y (Å)	z (Å)	Fx (eV/Å)	Fy (eV/Å)	Fz (eV/Å)
C1	-0.454	1.054	-3.126	-1.882	-9.154	-2.230
C2	0.069	2.042	-2.587	3.973	-0.755	5.899
O3	0.918	1.907	-1.383	-3.130	5.504	-3.295
C4	1.130	0.678	-0.971	8.377	3.765	2.323
C5	2.585	0.963	-0.111	-2.717	-0.740	-0.490
C6	2.601	0.742	1.183	0.222	-0.606	1.227
O7	3.620	0.955	2.083	3.321	2.154	-3.024
C8	0.308	0.053	-0.153	-6.653	-4.449	2.073
C9	0.068	-1.385	-0.234	6.067	1.864	-1.790
C10	-0.792	-2.076	0.504	-1.480	-3.989	-0.217
C11	-1.838	-1.485	1.156	-0.024	6.839	0.188
C12	-2.854	-2.217	1.943	1.808	3.979	1.123
F13	-3.045	-3.359	1.429	-1.811	-2.527	-0.603
F14	-3.932	-1.395	2.064	-0.381	-1.531	-0.244
F15	-2.390	-2.363	3.200	-0.320	-0.573	0.315
C16	-1.861	0.049	1.148	4.572	-2.394	-1.643
C17	-0.621	0.831	0.427	-5.926	-4.369	3.876
H18	-0.264	-0.158	-2.873	-0.375	3.647	-0.185
H19	-1.114	1.065	-3.959	-0.294	0.669	-0.567
H20	-0.130	2.952	-2.897	-0.339	4.557	-0.756
H21	1.544	0.242	-1.715	2.082	-4.338	-4.944
H22	3.331	1.508	-0.604	0.949	0.511	-0.957
H23	1.747	0.273	1.663	0.266	0.081	0.192
H24	4.471	1.429	1.489	-3.692	-2.061	2.616
H25	1.029	-1.828	-0.806	-2.666	0.194	1.217
H26	-0.848	-3.216	0.453	0.503	1.649	-0.023
H27	-2.464	0.606	1.822	-0.770	0.260	0.041
H28	-0.724	1.858	0.456	0.320	1.811	-0.121

Bond to hydrogen, length, relaxed length, force on H away from its neighbour:
C1–H18 1.253 1.078 -3.623
C1–H19 1.063 1.077 0.634
C2–H20 0.982 1.081 4.531
C4–H21 0.957 1.095 6.724
C5–H22 1.047 1.085 1.393
C6–H23 1.086 1.079 -0.159
O7–H24 1.141 0.961 -4.972
C9–H25 1.203 1.081 -2.780
C10–H26 1.143 1.080 -1.669
C16–H27 1.062 1.080 0.600
C17–H28 1.033 1.080 1.766

COC(COC(C)=O)OC:

Energy above the relaxed shape: 6.671 eV

atom	x (Å)	y (Å)	z (Å)	Fx (eV/Å)	Fy (eV/Å)	Fz (eV/Å)
C1	-3.231	0.511	0.245	5.452	0.570	2.540
O2	-2.061	-0.517	0.389	-3.511	1.847	3.566
C3	-0.941	-0.065	-0.151	1.882	-3.088	-8.756
C4	0.143	-1.290	-0.109	-6.866	-1.522	3.863
O5	1.245	-1.219	-1.062	-5.852	0.110	3.872
C6	2.124	-0.605	-0.320	7.348	-2.588	-4.190
C7	3.252	-0.614	-1.390	1.620	6.914	0.937
O8	2.384	-0.611	0.833	-1.248	1.260	1.902
O9	-0.452	1.196	0.035	-0.854	-0.169	0.439
C10	-0.204	1.469	1.382	0.319	-3.649	3.525
H11	-4.116	0.261	0.594	-3.498	-2.432	3.604
H12	-3.479	0.301	-0.662	-0.602	0.285	-6.586
H13	-3.108	1.548	0.574	1.024	-0.429	-0.556
H14	-1.161	-0.250	-1.404	0.584	1.825	2.471
H15	0.104	-1.217	1.170	2.123	-1.022	-3.282
H16	-0.615	-2.251	-0.228	2.450	2.325	-0.366
H17	3.079	0.343	-2.039	-0.018	-1.593	0.716
H18	4.214	-0.280	-0.941	-0.477	-0.847	-0.058
H19	3.372	-1.374	-2.075	-0.280	-2.023	-0.825
H20	0.711	0.847	1.753	-1.212	1.258	-0.725
H21	-1.061	0.995	2.223	1.844	1.967	-2.658
H22	0.034	2.497	1.426	-0.230	1.001	0.568

Bond to hydrogen, length, relaxed length, force on H away from its neighbour:
C1–H11 0.984 1.086 5.044
C1–H12 0.963 1.093 6.293
C1–H13 1.095 1.090 -0.458
C3–H14 1.286 1.095 -2.771
C4–H15 1.282 1.087 -3.398
C4–H16 1.230 1.087 -3.292
C7–H17 1.169 1.087 -1.699
C7–H18 1.113 1.085 -0.690
C7–H19 1.030 1.087 2.008
C10–H20 1.167 1.089 -1.851
C10–H21 1.291 1.089 -3.678
C10–H22 1.056 1.085 0.946

C#CC[C@@H](Cl)Cc1cccs1:

Energy above the relaxed shape: 9.525 eV

atom	x (Å)	y (Å)	z (Å)	Fx (eV/Å)	Fy (eV/Å)	Fz (eV/Å)
C1	2.906	-0.443	-1.242	1.969	-1.724	-3.343
C2	2.488	0.160	-0.320	-3.423	1.152	1.626
C3	1.628	0.832	0.637	-1.929	-0.353	1.647
C4	0.299	1.944	0.134	16.756	-7.998	-22.853
Cl5	1.109	3.073	-0.923	-0.364	1.236	0.768
C6	-0.289	0.908	-0.784	-7.369	3.898	-1.198
C7	-1.209	-0.111	-0.078	2.113	15.982	-3.036
C8	-0.912	-1.220	-0.170	3.707	-22.087	-0.720
C9	-1.738	-2.179	0.789	1.632	2.131	-3.040
C10	-2.628	-1.403	1.387	0.876	0.989	0.609
S11	-2.222	0.269	1.034	-6.054	2.150	5.046
H12	3.379	-0.858	-2.117	-0.184	0.090	0.621
H13	2.386	1.335	1.132	0.730	1.697	2.081
H14	1.033	0.132	1.388	1.567	1.124	-1.633
H15	-0.049	1.991	0.850	-11.098	3.420	21.452
H16	-0.017	0.459	-1.772	1.037	1.029	1.289
H17	-1.132	1.950	-1.126	1.093	-3.202	-0.347
H18	-0.185	-1.743	-0.826	-0.367	0.900	0.429
H19	-1.718	-3.235	0.859	0.271	-0.757	-0.135
H20	-3.280	-1.766	2.129	-0.961	0.325	0.737

Bond to hydrogen, length, relaxed length, force on H away from its neighbour:
C1–H12 1.078 1.063 -0.620
C3–H13 1.036 1.089 2.353
C3–H14 1.187 1.091 -2.482
C4–H15 0.797 1.089 24.305
C6–H16 1.119 1.090 -1.299
C6–H17 1.383 1.090 -2.992
C8–H18 1.110 1.081 -0.918
C9–H19 1.059 1.078 0.751
C10–H20 1.052 1.077 1.003

C=C[C@@H](OC(=O)CCO)[S@](C)=O:

Energy above the relaxed shape: 1.516 eV

atom	x (Å)	y (Å)	z (Å)	Fx (eV/Å)	Fy (eV/Å)	Fz (eV/Å)
C1	-3.056	1.825	1.178	0.728	-0.381	-1.290
C2	-2.270	0.788	1.001	3.528	0.311	-1.487
C3	-0.936	0.963	0.235	-0.886	-2.517	1.066
O4	0.041	-0.032	0.795	0.956	3.655	-0.771
C5	1.380	0.564	0.855	-1.591	3.937	-1.039
O6	1.667	1.773	0.707	-1.784	-3.577	0.437
C7	2.324	-0.471	1.031	2.590	-2.159	0.641
C8	2.898	-1.002	-0.360	0.398	2.628	1.278
O9	1.937	-1.585	-1.120	0.767	-2.284	0.229
S10	-1.129	0.493	-1.560	-0.992	1.553	0.620
C11	-1.657	-1.164	-1.395	2.477	-0.396	4.545
O12	0.240	0.411	-2.058	1.546	-0.119	-0.770
H13	-3.966	1.564	1.549	-2.615	0.184	1.392
H14	-2.897	2.742	0.646	0.136	0.428	0.265
H15	-2.338	-0.217	1.342	-0.796	-0.453	0.564
H16	-0.593	1.984	0.279	0.516	0.101	-0.135
H17	3.219	-0.087	1.628	-1.344	-0.627	-0.636
H18	1.788	-1.312	1.503	0.685	0.182	0.034
H19	3.653	-1.703	-0.117	0.613	-0.899	0.232
H20	3.441	-0.116	-0.814	-0.796	-0.865	0.067
H21	1.452	-0.938	-1.565	-1.456	1.817	-1.175
H22	-2.578	-1.221	-0.871	-1.000	-0.034	0.173
H23	-1.670	-1.579	-2.322	-0.097	-1.210	-2.576
H24	-0.836	-1.659	-0.694	-1.583	0.726	-1.662

Bond to hydrogen, length, relaxed length, force on H away from its neighbour:
C1–H13 1.017 1.079 2.801
C1–H14 1.072 1.082 0.255
C2–H15 1.063 1.083 0.660
C3–H16 1.078 1.089 0.254
C7–H17 1.142 1.088 -1.596
C7–H18 1.103 1.088 -0.457
C8–H19 1.059 1.089 1.086
C8–H20 1.134 1.093 -1.084
O9–H21 0.923 0.972 2.605
C11–H22 1.061 1.087 0.955
C11–H23 1.016 1.088 2.847
C11–H24 1.188 1.089 -2.378

C=C(/C=C/C(C)=O)CF:

Energy above the relaxed shape: 1.033 eV

atom	x (Å)	y (Å)	z (Å)	Fx (eV/Å)	Fy (eV/Å)	Fz (eV/Å)
C1	-1.660	0.144	2.049	-0.349	2.138	1.310
C2	-1.226	-0.389	0.924	-0.167	-1.724	1.073
C3	-0.106	0.150	0.265	3.478	2.280	-1.125
C4	0.545	-0.276	-0.854	-3.034	-2.411	0.641
C5	1.683	0.278	-1.535	-0.290	-1.297	-2.863
C6	2.317	1.483	-1.022	-1.080	-0.117	2.580
O7	1.989	-0.249	-2.631	-0.002	1.011	1.881
C8	-1.786	-1.687	0.462	-1.127	3.764	-4.285
F9	-2.901	-2.052	1.060	-1.273	-1.063	1.840
H10	-2.541	-0.188	2.583	0.244	-0.266	-0.035
H11	-1.192	1.087	2.397	-0.427	-0.714	-0.170
H12	0.400	1.056	0.694	-0.958	-0.789	0.109
H13	0.046	-1.162	-1.344	1.055	0.934	0.152
H14	3.063	1.805	-1.607	2.820	0.828	-2.316
H15	1.647	2.316	-0.939	-0.767	0.245	0.105
H16	2.723	1.324	-0.024	-0.057	-0.095	0.097
H17	-2.139	-1.373	-0.580	0.561	-0.772	0.639
H18	-1.073	-2.412	0.293	1.372	-1.954	0.366

Bond to hydrogen, length, relaxed length, force on H away from its neighbour:
C1–H10 1.082 1.078 -0.134
C1–H11 1.109 1.081 -0.841
C3–H12 1.123 1.084 -1.027
C4–H13 1.129 1.083 -1.266
C6–H14 1.001 1.086 3.721
C6–H15 1.072 1.090 0.678
C6–H16 1.089 1.089 0.082
C8–H17 1.144 1.090 -0.967
C8–H18 1.031 1.090 2.263

C[S@@](=O)COCOCc1ccc(C(F)(F)F)cc1:

Energy above the relaxed shape: 0.531 eV

atom	x (Å)	y (Å)	z (Å)	Fx (eV/Å)	Fy (eV/Å)	Fz (eV/Å)
C1	1.314	-2.183	3.098	-2.777	-1.039	-0.294
S2	1.630	-2.762	1.458	1.141	0.135	-0.448
O3	0.931	-4.056	1.286	-0.378	0.121	0.005
C4	0.700	-1.456	0.587	-1.482	-1.572	0.083
O5	-0.661	-1.496	0.967	-0.242	0.138	0.417
C6	-1.504	-2.326	0.188	0.178	0.998	-0.833
O7	-1.673	-1.800	-1.127	-0.202	-0.034	0.348
C8	-2.271	-0.485	-1.171	-1.168	-1.418	2.512
C9	-1.259	0.565	-1.118	1.036	1.960	1.191
C10	-0.286	0.684	-2.090	0.259	-0.219	-0.782
C11	0.703	1.679	-2.068	-0.802	-1.259	0.461
C12	0.784	2.512	-0.987	-0.835	1.741	0.525
C13	1.777	3.663	-0.973	-1.119	-0.928	0.438
F14	2.816	3.330	-1.701	1.296	0.020	-0.170
F15	1.309	4.800	-1.479	-0.402	0.254	-0.162
F16	2.134	3.939	0.288	0.482	-0.010	-0.086
C17	-0.215	2.492	-0.008	-0.549	-0.703	0.671
C18	-1.212	1.490	-0.047	-0.024	0.414	0.061
H19	0.189	-2.164	3.222	1.207	0.102	-0.053
H20	1.715	-2.899	3.770	0.468	-0.598	0.545
H21	1.730	-1.240	3.243	0.728	1.601	0.213
H22	0.742	-1.713	-0.458	0.501	0.143	-0.507
H23	1.106	-0.496	0.813	0.357	0.653	0.097
H24	-2.457	-2.352	0.716	0.017	0.096	0.065
H25	-1.098	-3.314	0.056	0.215	-0.279	-0.021
H26	-2.959	-0.384	-0.237	0.862	-0.077	-1.639
H27	-2.859	-0.439	-2.065	-0.317	-0.065	-0.462
H28	-0.316	-0.054	-2.885	0.177	0.236	-0.127
H29	1.418	1.743	-2.834	0.725	-0.015	-0.891
H30	-0.190	3.219	0.820	-0.028	-0.501	-0.523
H31	-1.980	1.431	0.753	0.680	0.104	-0.635

Bond to hydrogen, length, relaxed length, force on H away from its neighbour:
C1–H19 1.132 1.087 -1.204
C1–H20 1.061 1.087 0.926
C1–H21 1.041 1.088 1.771
C4–H22 1.077 1.092 0.477
C4–H23 1.067 1.092 0.744
C6–H24 1.090 1.091 0.014
C6–H25 1.076 1.087 0.340
C8–H26 1.164 1.093 -1.831
C8–H27 1.071 1.090 0.557
C10–H28 1.085 1.082 -0.072
C11–H29 1.050 1.080 1.143
C17–H30 1.102 1.080 -0.724
C18–H31 1.111 1.081 -0.933